Proton affinities of O=C[SiH2]CC1CC1, calculated (isolated molecules, 298.15 K, ±1.8 kJ/mol)

{"ion_formed": "[OH+]=C[SiH2]CC1CC1", "atom": "O", "proton_affinity_kj_per_mol": 823.3}